# Bond lengths and angles (computed, gas phase, atoms numbered as in the SMILES, hydrogens last)

## N#CC#Cc1c[nH]cn1

bond,length (Å)
N1#C2,1.162
C2-C3,1.372
C3#C4,1.210
C4-C5,1.416
C5:C6,1.373
C6:N7,1.366
N7:C8,1.363
C8:N9,1.307
N9:C5,1.382

angle,value (degrees)
N1-C2-C3,179.7
C2-C3-C4,179.8
C3-C4-C5,179.4
C4-C5-C6,127.0
C4-C5-N9,122.4
C6-C5-N9,110.6
C5-C6-N7,105.0
C6-N7-C8,107.5
N7-C8-N9,112.0
C8-N9-C5,104.9

## O=[N+]([O-])c1ccc(CCCOC(F)(F)F)cc1

bond,length (Å)
O1=N2,1.222
N2-O3,1.222
N2-C4,1.468
C4:C5,1.387
C5:C6,1.387
C6:C7,1.397
C7-C8,1.503
C8-C9,1.533
C9-C10,1.510
C10-O11,1.443
O11-C12,1.336
C12-F13,1.337
C12-F14,1.321
C12-F15,1.340
C7:C16,1.395
C16:C17,1.389
C17:C4,1.385

angle,value (degrees)
O1-N2-O3,124.8
O1-N2-C4,117.6
O3-N2-C4,117.6
N2-C4-C5,118.8
N2-C4-C17,118.9
C5-C4-C17,122.2
C4-C5-C6,118.4
C5-C6-C7,121.1
C6-C7-C8,120.3
C6-C7-C16,118.8
C8-C7-C16,120.8
C7-C8-C9,112.4
C8-C9-C10,113.5
C9-C10-O11,107.0